## Calculated conformers (isolated molecules, atoms numbered as in the SMILES, hydrogens last, ±0.4 kJ/mol)

### CC(C)(C)ONc1ccc2ocnc2n1

conformer	shape	energy above the lowest (kJ/mol)
1	C1-C2-O5-N6 -179°; C2-O5-N6-C7 -131°; O5-N6-C7-C8 31°	0.00
2	C1-C2-O5-N6 177°; C2-O5-N6-C7 -120°; O5-N6-C7-C8 -152°	13.30

### CC(C)(C)ONc1ncns1

conformer	shape	energy above the lowest (kJ/mol)
1	C1-C2-O5-N6 -63°; C2-O5-N6-C7 128°; O5-N6-C7-N8 160°	0.00
2	C1-C2-O5-N6 -63°; C2-O5-N6-C7 -119°; O5-N6-C7-N8 30°	16.10

### CC(C)(C)Oc1c(CCO)ncc2c(Br)nc(SCN)nc12

conformer	shape	energy above the lowest (kJ/mol)
1	C1-C2-O5-C6 95°; C2-O5-C6-C7 100°; C6-C7-C8-C9 -135°; C7-C8-C9-O10 -72°; C8-C9-O10-H36 50°; hydrogen bond O10-H···N11 2.03 Å	0.00
2	C1-C2-O5-C6 -158°; C2-O5-C6-C7 -97°; C6-C7-C8-C9 -121°; C7-C8-C9-O10 -180°; C8-C9-O10-H36 176°	1.22
3	C1-C2-O5-C6 10°; C2-O5-C6-C7 -95°; C6-C7-C8-C9 -156°; C7-C8-C9-O10 -71°; C8-C9-O10-H36 62°; hydrogen bond O10-H···N11 2.08 Å	3.07
4	C1-C2-O5-C6 90°; C2-O5-C6-C7 96°; C6-C7-C8-C9 -134°; C7-C8-C9-O10 -71°; C8-C9-O10-H36 48°; hydrogen bond O10-H···N11 2.02 Å	12.54
5	C1-C2-O5-C6 -98°; C2-O5-C6-C7 -99°; C6-C7-C8-C9 -82°; C7-C8-C9-O10 180°; C8-C9-O10-H36 180°	16.19

### CC(C)(C)Oc1ccc(B(O)O)c(/C=C/c2ccco2)c1

conformer	shape	energy above the lowest (kJ/mol)
1	C1-C2-O5-C6 62°; C2-O5-C6-C7 94°; C8-C9-B10-O11 -155°; C9-B10-O11-H33 0°; C9-B10-O12-H34 -176°	0.00
2	C1-C2-O5-C6 -180°; C2-O5-C6-C7 -94°; C8-C9-B10-O11 -36°; C9-B10-O11-H33 -7°; C9-B10-O12-H34 0°	9.52
3	C1-C2-O5-C6 177°; C2-O5-C6-C7 -174°; C8-C9-B10-O11 0°; C9-B10-O11-H33 180°; C9-B10-O12-H34 180°	19.61
4	C1-C2-O5-C6 -66°; C2-O5-C6-C7 3°; C8-C9-B10-O11 4°; C9-B10-O11-H33 180°; C9-B10-O12-H34 179°	20.28
5	C1-C2-O5-C6 -176°; C2-O5-C6-C7 -5°; C8-C9-B10-O11 -179°; C9-B10-O11-H33 179°; C9-B10-O12-H34 -180°	24.19